Conformers of C/C(Br)=C\S(C)(=O)=O (computed, gas phase, atoms numbered as in the SMILES, hydrogens last, ±0.004 eV)

conformer	shape	ΔE (eV)
1	C2-C4-S5-C6 -87°	0.000
2	C2-C4-S5-C6 180°	0.057